# Enthalpies of homolysis (computed, gas phase, 298.15 K, ±2 kJ/mol)

## CC(=O)NC1CCN(C#N)CC1

bond,radicals formed,enthalpy of homolysis (kJ/mol)
C-C,methyl radical ([CH3]) + N#CN1CCC(N[C]=O)CC1,371.9
C-H,CC(=O)NC1C[CH]N(C#N)CC1 + hydrogen atom ([H]),396.4
C-H,CC(=O)N[C]1CCN(C#N)CC1 + hydrogen atom ([H]),398.2
C-N,CC([NH])=O + N#CN1CC[CH]CC1,402.6
C-N,acetyl radical (C[C]=O) + N#CN1CCC([NH])CC1,406.5
C-H,[CH2]C(=O)NC1CCN(C#N)CC1 + hydrogen atom ([H]),412.6
C-H,CC(=O)NC1[CH]CN(C#N)CC1 + hydrogen atom ([H]),422.6
N-H,CC(=O)[N]C1CCN(C#N)CC1 + hydrogen atom ([H]),451.4
C-N,CC(=O)NC1CC[N]CC1 + [C]#N,465.5

## C=CC(=O)CC(F)F

bond,radicals formed,enthalpy of homolysis (kJ/mol)
C-C,C=C[C]=O + [CH2]C(F)F,353.5
C-C,[CH2]C(=O)C=C + F[CH]F,372.3
C-H,C=CC(=O)[CH]C(F)F + hydrogen atom ([H]),400.8
C-C,vinyl radical ([CH]=C) + O=[C]CC(F)F,404.6
C-H,C=CC(=O)C[C](F)F + hydrogen atom ([H]),429.1
C-H,C=[C]C(=O)CC(F)F + hydrogen atom ([H]),452.6
C-H,[CH]=CC(=O)CC(F)F + hydrogen atom ([H]),462.6
C-F,C=CC(=O)C[CH]F + fluorine atom ([F]),505.7

## Nc1ccc(C2C=CC3=CC=CC32)cc1

bond,radicals formed,enthalpy of homolysis (kJ/mol)
C-H,Nc1ccc(C2C=CC3=CC=C[C]32)cc1 + hydrogen atom ([H]),308.7
C-H,Nc1ccc([C]2C=CC3=CC=CC23)cc1 + hydrogen atom ([H]),309.5
C-C,Nc1cc[c]cc1 + [CH]1C=CC2=CC=CC12,354.7
N-H,[NH]c1ccc(C2C=CC3=CC=CC32)cc1 + hydrogen atom ([H]),377.0
C-N,amino radical ([NH2]) + [c]1ccc(C2C=CC3=CC=CC32)cc1,435.3
C-H,Nc1c[c]c(C2C=CC3=CC=CC32)cc1 + hydrogen atom ([H]),470.8
C-H,Nc1[c]cc(C2C=CC3=CC=CC32)cc1 + hydrogen atom ([H]),472.7
C-H,Nc1ccc(C2[C]=CC3=CC=CC32)cc1 + hydrogen atom ([H]),477.7
C-H,Nc1ccc(C2C=[C]C3=CC=CC32)cc1 + hydrogen atom ([H]),478.3
C-H,Nc1ccc(C2C=CC3=C[C]=CC32)cc1 + hydrogen atom ([H]),478.8
C-H,Nc1ccc(C2C=CC3=[C]C=CC32)cc1 + hydrogen atom ([H]),482.2
C-H,Nc1ccc(C2C=CC3=CC=[C]C32)cc1 + hydrogen atom ([H]),483.7